# Enthalpies of isomers (calculated, isolated molecules, 298.15 K)

## C11H12N2O3 (±0.011 eV)

isomer,enthalpy above the lowest of these (eV)
CC(=O)N[C@@H](O)/C=C/C(=O)c1ccncc1,0.000
CC(=O)N[C@@H](O)/C=C\C(=O)c1ccncc1,0.044

## C6H10ClNO (±0.008 eV)

isomer,enthalpy above the lowest of these (eV)
C=CC/C(CCCl)=N/O,0.000
C=CC/C(CCCl)=N\O,0.013

## C6H6ClNOS (±0.009 eV)

isomer,enthalpy above the lowest of these (eV)
O/N=C(/CCl)c1cccs1,0.000
O/N=C(\CCl)c1cccs1,0.042

## C11H12ClFN4O4S2 (±0.014 eV)

isomer,enthalpy above the lowest of these (eV)
CO/C(S)=C(\Cl)c1ccc2[nH]nnc2c1[C@@H](F)[C@H](O)S(N)(=O)=O,0.000
CO/C(S)=C(/Cl)c1ccc2[nH]nnc2c1[C@@H](F)[C@@H](O)S(N)(=O)=O,0.057
CO/C(S)=C(/Cl)c1ccc2[nH]nnc2c1[C@@H](F)[C@H](O)S(N)(=O)=O,0.058
CO/C(S)=C(\Cl)c1ccc2[nH]nnc2c1[C@@H](F)[C@@H](O)S(N)(=O)=O,0.090

## C7H11FO (±0.008 eV)

isomer,enthalpy above the lowest of these (eV)
C=CC/C=C/[C@@H](O)CF,0.000
C=CC/C=C\[C@@H](O)CF,0.056

## C5H10ClNS (±0.008 eV)

isomer,enthalpy above the lowest of these (eV)
S[C@@H]1CCC[C@@H](Cl)N1,0.000
S[C@@H]1CCC[C@H](Cl)N1,0.091

## C5H15NO2Si (±0.018 eV)

isomer,enthalpy above the lowest of these (eV)
CN(C)[SiH2]OCCCO,0.000
C[Si](C)(C)C(O)(O)CN,0.022
COCCO[SiH2]N(C)C,0.508
CN(C)CO[SiH2]CCO,0.646
CN(C)[C@@H](O)[C@H](O)C[SiH3],1.754
CO[C@@](O)([SiH3])CN(C)C,2.413
CN(C)COCOC[SiH3],2.710

## C8H13BrO (±0.009 eV)

isomer,enthalpy above the lowest of these (eV)
C=C[C@@H](O/C=C\Br)C(C)C,0.000
C=C[C@@H](O/C=C/Br)C(C)C,0.049